## Computed isomers (isolated molecules, 298.15 K)

### C9H10N2O4 (±3 kJ/mol)

{"isomer": "COc1cc(NC(C)=O)cc([N+](=O)[O-])c1", "relative_enthalpy_kj_per_mol": 325}
{"isomer": "CC(=O)Nc1cccc(OC[N+](=O)[O-])c1", "relative_enthalpy_kj_per_mol": 329}
{"isomer": "CC(=O)Oc1cc(N)cc(OC(C)=O)n1", "relative_enthalpy_kj_per_mol": 0}

### C7H9F2NO (±0.9 kJ/mol)

{"isomer": "C=CCCC(=O)/N=C\\C(F)F", "relative_enthalpy_kj_per_mol": 10}
{"isomer": "C=CCCC(=O)/N=C/C(F)F", "relative_enthalpy_kj_per_mol": 0}

### C10H22N4O (±1 kJ/mol)

{"isomer": "CC(=O)[C@@]1(NN)[C@H](N)NC[C@@H]1C(C)(C)C", "relative_enthalpy_kj_per_mol": 3}
{"isomer": "CC(=O)[C@@]1(NN)[C@@H](N)NC[C@H]1C(C)(C)C", "relative_enthalpy_kj_per_mol": 4}
{"isomer": "CC(=O)[C@]1(NN)[C@@H](C(C)(C)C)CN[C@@H]1N", "relative_enthalpy_kj_per_mol": 5}
{"isomer": "CC(=O)[C@@]1(NN)[C@@H](C(C)(C)C)CN[C@@H]1N", "relative_enthalpy_kj_per_mol": 0}

### C9H16O2 (±0.9 kJ/mol)

{"isomer": "C1COC[C@@H]2CCC[C@@H]2OC1", "relative_enthalpy_kj_per_mol": 0}
{"isomer": "C1COC[C@@H]2CCC[C@H]2OC1", "relative_enthalpy_kj_per_mol": 4}

### C12H12O2 (±3 kJ/mol)

{"isomer": "C#CCOC(=O)CCc1ccccc1", "relative_enthalpy_kj_per_mol": 56}
{"isomer": "C#CCC(=O)OCCc1ccccc1", "relative_enthalpy_kj_per_mol": 51}
{"isomer": "c1ccc(OCCc2ccco2)cc1", "relative_enthalpy_kj_per_mol": 0}
{"isomer": "CC#CC[C@@H](C=O)Oc1ccccc1", "relative_enthalpy_kj_per_mol": 126}
{"isomer": "C#CCOC(=O)Cc1ccc(C)cc1", "relative_enthalpy_kj_per_mol": 52}
{"isomer": "C#CC[C@@H](C=O)c1ccc(OC)cc1", "relative_enthalpy_kj_per_mol": 138}

### C8H15NOS (±0.9 kJ/mol)

{"isomer": "CS[C@@H]1C(=O)N[C@H]1C(C)(C)C", "relative_enthalpy_kj_per_mol": 0}
{"isomer": "CS[C@@H]1C(=O)N[C@@H]1C(C)(C)C", "relative_enthalpy_kj_per_mol": 15}

### C8H10O2 (±0.8 kJ/mol)

{"isomer": "C#CC/C=C\\C(=O)COC", "relative_enthalpy_kj_per_mol": 7}
{"isomer": "C#CC/C=C/C(=O)COC", "relative_enthalpy_kj_per_mol": 0}

### C5H8O (±0.7 kJ/mol)

{"isomer": "C/C=C\\[C@@H]1CO1", "relative_enthalpy_kj_per_mol": 3}
{"isomer": "C/C=C/[C@@H]1CO1", "relative_enthalpy_kj_per_mol": 0}